Electron affinities of radicals (computed, gas phase, 298.15 K, from a machine-learned potential, ±0.02 eV)

| radical | anion | electron affinity (eV) |
| --- | --- | --- |
| N#C[C]1CCCC(C(N)=O)C1 | N#C[C-]1CCCC(C(N)=O)C1 | 1.528 |
| N#CC1CCC[C](C(N)=O)C1 | N#CC1CCC[C-](C(N)=O)C1 | 1.838 |
| C=NOC(=O)[CH]Br | C=NOC(=O)[CH-]Br | 2.244 |
| CC([O])CF | CC([O-])CF | 2.258 |
| [CH2]S(=O)(=O)c1cc(C)on1 | [CH2-]S(=O)(=O)c1cc(C)on1 | 2.576 |
| COCNC(=O)[CH]C(N)=O | COCNC(=O)[CH-]C(N)=O | 2.700 |
| N#CC1CCCC(C([NH])=O)C1 | N#CC1CCCC(C([NH-])=O)C1 | 3.190 |
| COC[N]C(=O)CC(N)=O | COC[N-]C(=O)CC(N)=O | 3.446 |
| COCNC(=O)CC([NH])=O | COCNC(=O)CC([NH-])=O | 3.461 |